**Enthalpies of homolysis, computed (isolated molecules, 298.15 K, some bonds left out, machine-learned potential, ±1.9 kJ/mol)**

FC1CCC2CCC2C1:

bond: radicals formed | enthalpy of homolysis (kJ/mol)
C-H: FC1C[CH]C2CCC2C1 + [H] (hydrogen atom) | 407.6
C-H: FC1[CH]C2CCC2CC1 + [H] (hydrogen atom) | 407.9
C-H: FC1CCC2CC[C]2C1 + [H] (hydrogen atom) | 410.6
C-H: F[C]1CCC2CCC2C1 + [H] (hydrogen atom) | 411.1
C-H: FC1CC[C]2CCC2C1 + [H] (hydrogen atom) | 412.5
C-H: FC1[CH]CC2CCC2C1 + [H] (hydrogen atom) | 418.4
C-H: FC1CCC2C[CH]C2C1 + [H] (hydrogen atom) | 421.3
C-H: FC1CCC2[CH]CC2C1 + [H] (hydrogen atom) | 421.9
C-F: [F] (fluorine atom) + [CH]1CCC2CCC2C1 | 482.5

N#CC1OC1C1CC1:

C-H: N#C[C]1OC1C1CC1 + [H] (hydrogen atom) | 417.6
C-H: N#CC1O[C]1C1CC1 + [H] (hydrogen atom) | 425.4
C-H: N#CC1OC1[C]1CC1 + [H] (hydrogen atom) | 445.8
C-C: N#CC1[CH]O1 + [CH]1CC1 | 449.4
C-H: N#CC1OC1C1[CH]C1 + [H] (hydrogen atom) | 458.4
C-C: [C]#N + [CH]1OC1C1CC1 | 511.4

O=C(CBr)NO:

C-Br: [CH2]C(=O)NO + [Br] (bromine atom) | 270.0
N-O: [NH]C(=O)CBr + [OH] (hydroxyl radical) | 299.1
C-N: O=[C]CBr + [NH]O | 325.8
O-H: [O]NC(=O)CBr + [H] (hydrogen atom) | 337.0
N-H: O=C(CBr)[N]O + [H] (hydrogen atom) | 365.2
C-H: O=C([CH]Br)NO + [H] (hydrogen atom) | 394.0